# Vibrations, calculated (isolated molecules, harmonic)

## OB(O)/C=C/c1ccc(C(F)(F)F)cc1, C9H8BF3O2

Vibrational wavenumbers, cm⁻¹: 3, 26, 44, 70, 100, 128, 160, 199, 254, 278, 370, 397, 404, 411, 474, 496, 504, 506, 560, 585, 598, 644, 649, 654, 750, 769, 834, 838, 851, 867, 886, 978, 992, 1010, 1022, 1032, 1035, 1092, 1128, 1177, 1203, 1207, 1228, 1246, 1325, 1340, 1357, 1358, 1386, 1430, 1447, 1557, 1621, 1665, 1675, 3127, 3151, 3185, 3196, 3211, 3214, 3864, 3898
Zero-point energy: 4.443 eV
Entropy at 298.15 K (vibrations below 60 cm^-1 counted as 60): 494.5 J/(mol K)
Rotational constants (GHz): 2.145, 0.192, 0.182

## CC(=O)N[C@@H]1C[C@H]1C, C6H11NO

Vibrational wavenumbers, cm⁻¹: 45, 57, 92, 112, 212, 275, 320, 345, 418, 439, 488, 630, 647, 806, 829, 871, 914, 972, 995, 1054, 1058, 1060, 1101, 1103, 1134, 1204, 1213, 1248, 1287, 1352, 1401, 1416, 1444, 1477, 1496, 1499, 1502, 1518, 1536, 1756, 3035, 3054, 3106, 3118, 3130, 3142, 3146, 3162, 3178, 3234, 3641
Zero-point energy: 4.480 eV
Entropy at 298.15 K (vibrations below 60 cm^-1 counted as 60): 398.2 J/(mol K)
Rotational constants (GHz): 4.364, 1.225, 1.019

## CN(C)c1ccc2ccc(S(C)(=O)=O)nc2c1, C12H14N2O2S

Vibrational wavenumbers, cm⁻¹: 24, 48, 82, 85, 102, 145, 176, 186, 199, 204, 235, 255, 294, 310, 321, 366, 372, 409, 444, 477, 492, 513, 527, 539, 628, 630, 634, 681, 710, 774, 785, 796, 811, 856, 865, 916, 958, 970, 976, 982, 992, 1002, 1088, 1117, 1135, 1153, 1159, 1180, 1187, 1202, 1221, 1276, 1299, 1319, 1345, 1350, 1371, 1398, 1417, 1450, 1452, 1465, 1471, 1483, 1494, 1498, 1508, 1519, 1538, 1548, 1604, 1630, 1670, 2994, 3000, 3066, 3089, 3094, 3139, 3148, 3171, 3181, 3183, 3192, 3227, 3230, 3232
Zero-point energy: 6.711 eV
Entropy at 298.15 K (vibrations below 60 cm^-1 counted as 60): 530.0 J/(mol K)
Rotational constants (GHz): 1.027, 0.213, 0.184

## CC(C)(C)C1=CCC[C@@H]1CC(=O)O, C11H18O2

Vibrational wavenumbers, cm⁻¹: 34, 43, 59, 128, 139, 183, 207, 232, 263, 298, 305, 314, 340, 352, 365, 387, 444, 502, 522, 572, 626, 648, 666, 680, 814, 822, 852, 874, 901, 938, 941, 946, 954, 961, 973, 1018, 1045, 1050, 1072, 1087, 1108, 1152, 1174, 1226, 1235, 1240, 1243, 1272, 1299, 1306, 1329, 1333, 1357, 1366, 1395, 1400, 1418, 1426, 1464, 1487, 1491, 1493, 1498, 1508, 1509, 1514, 1529, 1676, 1815, 3018, 3026, 3028, 3032, 3056, 3062, 3080, 3083, 3101, 3103, 3108, 3108, 3110, 3111, 3113, 3116, 3203, 3768
Zero-point energy: 7.442 eV
Entropy at 298.15 K (vibrations below 60 cm^-1 counted as 60): 482.4 J/(mol K)
Rotational constants (GHz): 1.212, 0.506, 0.430

## N[C@@H]1CCc2nnc(/C=N/O)cc2C1, C9H12N4O

Vibrational wavenumbers, cm⁻¹: 53, 75, 105, 133, 151, 221, 242, 254, 286, 327, 358, 371, 410, 422, 446, 452, 490, 528, 603, 636, 653, 750, 765, 821, 833, 859, 905, 943, 953, 971, 985, 1002, 1019, 1071, 1093, 1119, 1151, 1158, 1165, 1203, 1236, 1245, 1266, 1273, 1293, 1315, 1342, 1366, 1406, 1422, 1428, 1432, 1477, 1480, 1484, 1504, 1578, 1639, 1659, 1680, 2951, 3028, 3035, 3037, 3072, 3084, 3107, 3156, 3195, 3497, 3582, 3841
Zero-point energy: 5.771 eV
Entropy at 298.15 K (vibrations below 60 cm^-1 counted as 60): 459.7 J/(mol K)
Rotational constants (GHz): 1.665, 0.339, 0.285

## C[Si](C)(COC(F)(F)F)[C@@H]1CNCCCc2ncccc21, C14H21F3N2OSi

Vibrational wavenumbers, cm⁻¹: 10, 16, 27, 59, 68, 85, 94, 115, 126, 139, 148, 164, 170, 185, 195, 208, 222, 248, 270, 303, 306, 349, 374, 434, 439, 445, 453, 466, 508, 541, 582, 597, 606, 623, 640, 672, 688, 704, 715, 720, 740, 763, 787, 790, 810, 818, 845, 858, 861, 877, 882, 894, 947, 959, 978, 992, 1003, 1052, 1056, 1068, 1092, 1094, 1131, 1166, 1174, 1190, 1206, 1227, 1248, 1252, 1258, 1265, 1271, 1283, 1289, 1293, 1298, 1310, 1327, 1349, 1352, 1371, 1376, 1395, 1413, 1459, 1460, 1468, 1470, 1471, 1478, 1485, 1487, 1488, 1499, 1500, 1506, 1617, 1634, 2929, 2981, 3028, 3029, 3031, 3036, 3037, 3045, 3059, 3063, 3083, 3092, 3106, 3108, 3115, 3118, 3120, 3168, 3173, 3205, 3563
Zero-point energy: 9.264 eV
Entropy at 298.15 K (vibrations below 60 cm^-1 counted as 60): 642.4 J/(mol K)
Rotational constants (GHz): 0.428, 0.184, 0.157